Distorted molecules: calculated positions (Å) and forces (eV/Å, ±0.009); atoms in the order of the SMILES, hydrogens last

## CC(C)(C)C=C=CCCF

Energy above the relaxed shape: 0.381 eV

Positions:
C1 -1.727 -0.562 -0.226
C2 -0.839 0.157 -1.256
C3 -1.675 1.105 -2.132
C4 -0.097 -0.859 -2.124
C5 0.225 0.993 -0.537
C6 0.400 1.039 0.777
C7 0.592 1.016 2.071
C8 1.506 0.027 2.749
C9 2.111 -0.970 1.847
F10 1.144 -1.893 1.411
H11 -2.292 0.118 0.388
H12 -1.145 -1.200 0.401
H13 -2.469 -1.211 -0.839
H14 -1.053 1.634 -2.827
H15 -2.217 1.812 -1.515
H16 -2.433 0.500 -2.672
H17 0.529 -1.495 -1.515
H18 -0.778 -1.434 -2.740
H19 0.549 -0.336 -2.830
H20 0.805 1.562 -1.133
H21 0.037 1.728 2.702
H22 2.375 0.605 3.214
H23 0.995 -0.434 3.561
H24 2.579 -0.503 0.945
H25 2.926 -1.541 2.332

Forces:
C1 -1.154 -0.824 -2.321
C2 0.113 0.330 0.798
C3 -0.655 -1.192 0.348
C4 0.008 0.585 -0.322
C5 -2.065 -1.830 2.694
C6 -0.175 -0.009 -1.073
C7 -0.414 0.217 0.118
C8 1.240 1.896 0.420
C9 1.095 -0.883 -1.110
F10 0.393 0.336 0.100
H11 -0.201 0.355 0.171
H12 0.397 -0.494 0.418
H13 1.047 0.931 1.168
H14 0.256 0.276 -0.456
H15 -0.017 0.211 0.116
H16 0.457 0.408 0.086
H17 0.035 -0.335 0.138
H18 -0.226 -0.293 0.125
H19 0.138 0.083 0.026
H20 2.013 1.882 -1.921
H21 0.355 -0.366 -0.262
H22 -0.990 -0.640 -0.460
H23 -0.403 -0.525 0.648
H24 -0.639 -0.276 0.585
H25 -0.608 0.155 -0.031

## C#CNC(=O)NCF

Energy above the relaxed shape: 1.898 eV

Positions:
C1 -1.948 -2.064 -0.426
C2 -1.727 -0.888 -0.597
N3 -1.466 0.369 -0.777
C4 -0.107 0.947 -0.220
O5 0.073 2.224 -0.444
N6 0.762 0.079 0.070
C7 1.911 0.548 0.701
F8 1.585 0.734 2.124
H9 -2.179 -3.042 -0.511
H10 -2.176 1.017 -1.077
H11 0.319 -0.865 0.334
H12 2.197 1.413 0.335
H13 2.752 -0.289 0.697

Forces:
C1 0.419 2.234 0.045
C2 -0.691 -1.850 0.072
N3 3.631 2.426 1.545
C4 -5.657 8.441 -5.630
O5 -0.741 -5.489 1.653
N6 0.773 -4.943 1.859
C7 0.806 -6.243 4.374
F8 0.656 -0.075 -1.929
H9 -0.418 -2.433 -0.001
H10 0.328 0.248 0.230
H11 1.354 1.591 -0.501
H12 1.335 4.159 -1.667
H13 -1.795 1.937 -0.051

## CC/C=C/C=C\C=C/CCO

Energy above the relaxed shape: 4.416 eV

Positions:
C1 -0.038 -4.988 0.879
C2 -0.842 -4.045 -0.292
C3 0.209 -2.818 -0.548
C4 -0.165 -1.467 -0.460
C5 0.783 -0.519 -0.855
C6 0.425 0.806 -0.909
C7 -0.712 1.378 -0.480
C8 -0.999 2.700 -0.283
C9 -0.083 3.762 -0.495
C10 0.882 4.201 0.794
O11 0.027 4.731 1.765
H12 0.709 -5.282 0.334
H13 0.235 -4.514 1.685
H14 -0.659 -5.799 1.091
H15 -1.649 -3.552 0.159
H16 -0.912 -4.640 -1.073
H17 1.227 -3.145 -0.948
H18 -1.142 -1.182 -0.228
H19 1.857 -0.667 -1.234
H20 1.348 1.308 -0.842
H21 -1.401 0.628 -0.194
H22 -1.869 3.147 0.037
H23 0.723 3.637 -1.358
H24 -0.606 4.686 -0.852
H25 1.344 3.279 1.007
H26 1.480 5.121 0.404
H27 -0.536 3.832 2.123

Forces:
C1 -6.071 1.234 -4.043
C2 5.541 3.691 5.938
C3 -1.854 -0.726 -0.560
C4 2.642 -5.065 -1.122
C5 0.745 2.098 -1.056
C6 4.629 -1.665 0.122
C7 -3.611 1.951 1.498
C8 1.466 -2.037 -0.558
C9 4.774 3.366 -2.185
C10 -2.547 2.283 -3.805
O11 -2.155 -4.129 2.510
H12 4.594 -1.952 -2.578
H13 1.285 2.827 4.122
H14 -0.938 -1.313 0.497
H15 -1.699 0.019 0.043
H16 -0.984 -2.409 -3.731
H17 -1.355 0.798 0.734
H18 -1.212 0.170 0.485
H19 -1.863 -0.665 0.999
H20 0.749 1.769 -1.021
H21 -1.429 -0.050 0.149
H22 -2.476 -0.407 0.951
H23 -1.546 -0.399 1.546
H24 0.277 -0.590 0.672
H25 1.297 -0.607 0.844
H26 -0.444 -2.114 0.865
H27 2.186 3.925 -1.314

## CN(C)[C@@H](C#N)Cc1ccco1

Energy above the relaxed shape: 0.250 eV

Positions:
C1 -2.656 -0.527 1.463
N2 -1.510 -1.107 0.777
C3 -0.807 -2.149 1.573
C4 -0.598 -0.075 0.317
C5 0.038 0.655 1.446
N6 0.511 1.154 2.377
C7 0.484 -0.625 -0.622
C8 1.215 0.458 -1.323
C9 2.463 0.975 -1.206
C10 2.548 2.046 -2.154
C11 1.344 2.098 -2.769
O12 0.513 1.138 -2.277
H13 -3.138 0.202 0.814
H14 -2.379 -0.033 2.405
H15 -3.370 -1.316 1.685
H16 -0.456 -1.679 2.541
H17 -1.611 -2.856 1.887
H18 -0.072 -2.607 1.074
H19 -1.188 0.653 -0.243
H20 1.205 -1.219 -0.063
H21 -0.017 -1.275 -1.338
H22 3.222 0.642 -0.521
H23 3.391 2.686 -2.348
H24 0.935 2.721 -3.541

Forces:
C1 0.228 -0.252 0.185
N2 0.741 -0.464 -0.298
C3 -4.435 2.619 3.253
C4 -0.117 0.047 -0.052
C5 0.021 0.008 0.026
N6 -0.008 0.002 -0.010
C7 0.019 0.002 0.018
C8 0.025 0.023 -0.013
C9 -0.029 -0.010 -0.009
C10 0.044 0.023 0.002
C11 -0.015 -0.034 0.012
O12 -0.004 0.009 0.005
H13 0.044 -0.029 -0.018
H14 -0.012 0.005 0.005
H15 -0.022 -0.015 0.014
H16 0.125 -0.550 -0.835
H17 0.799 0.196 -0.377
H18 2.595 -1.588 -1.888
H19 0.025 0.013 0.001
H20 0.000 0.007 -0.006
H21 -0.010 -0.008 -0.011
H22 0.013 -0.008 0.009
H23 -0.023 -0.012 0.008
H24 -0.007 0.015 -0.015

## CSCO/C=C\C(C)C

Energy above the relaxed shape: 4.049 eV

Positions:
C1 3.373 1.555 -0.037
S2 3.267 0.605 -1.559
C3 2.411 -0.739 -0.789
O4 1.114 -0.717 -0.151
C5 0.118 -0.324 -1.202
C6 -1.153 -0.152 -0.847
C7 -1.722 -0.350 0.562
C8 -2.383 0.966 1.064
C9 -2.368 -1.495 0.700
H10 3.743 2.518 -0.390
H11 4.018 1.221 0.707
H12 2.422 1.758 0.374
H13 2.980 -1.251 -0.001
H14 2.206 -1.637 -1.540
H15 0.505 -0.062 -2.041
H16 -1.823 0.151 -1.503
H17 -0.674 -0.473 1.321
H18 -2.792 0.808 2.262
H19 -3.187 1.181 0.324
H20 -1.886 1.802 1.043
H21 -3.356 -1.515 0.018
H22 -2.942 -1.689 1.664
H23 -2.004 -2.474 0.421

Forces:
C1 0.123 1.845 -1.910
S2 -0.705 -0.168 0.919
C3 -1.131 -5.090 -0.629
O4 -1.509 2.377 -2.856
C5 -1.317 -1.654 7.935
C6 2.730 -1.332 3.776
C7 8.956 6.928 1.659
C8 -4.677 -5.505 1.886
C9 -9.327 -7.454 0.434
H10 0.124 0.112 0.228
H11 1.184 -1.079 0.998
H12 -1.171 -0.093 0.333
H13 0.439 0.671 -0.220
H14 1.191 2.018 0.675
H15 2.501 1.282 -5.366
H16 -2.907 1.351 -3.365
H17 -2.559 0.512 -2.066
H18 0.799 0.422 -3.612
H19 -0.379 -0.304 0.929
H20 3.696 4.073 0.045
H21 1.606 0.313 0.802
H22 1.183 0.539 -0.550
H23 1.149 0.232 -0.044

## CC#C/C=C/C=C/C=C\OC(F)(F)F

Energy above the relaxed shape: 0.350 eV

Positions:
C1 -3.740 2.861 -3.893
C2 -2.752 2.690 -2.785
C3 -1.962 2.476 -1.933
C4 -1.007 2.239 -0.906
C5 -0.555 1.034 -0.545
C6 0.381 0.810 0.535
C7 0.842 -0.370 0.913
C8 1.771 -0.553 1.977
C9 2.306 -1.729 2.340
O10 1.892 -2.882 1.714
C11 2.404 -4.045 2.190
F12 2.104 -4.223 3.506
F13 3.723 -4.079 2.070
F14 1.914 -5.084 1.530
H15 -3.272 3.495 -4.684
H16 -4.072 1.965 -4.287
H17 -4.651 3.414 -3.492
H18 -0.666 3.105 -0.350
H19 -0.916 0.153 -1.055
H20 0.708 1.701 1.058
H21 0.481 -1.304 0.402
H22 2.141 0.259 2.501
H23 2.969 -1.881 3.177

Forces:
C1 0.495 3.189 1.632
C2 -2.710 0.262 -2.980
C3 2.033 -0.586 2.092
C4 -0.186 0.617 0.141
C5 0.133 -0.789 0.214
C6 -0.575 1.554 -0.502
C7 -0.475 -2.301 -0.632
C8 0.370 -1.786 -0.286
C9 -0.397 0.166 0.296
O10 -0.188 -1.133 -0.283
C11 -0.283 -0.094 0.633
F12 0.286 0.218 -0.875
F13 0.217 0.037 0.186
F14 -0.139 0.697 0.022
H15 -0.503 -0.552 0.503
H16 -0.414 -1.834 -0.748
H17 1.154 -0.606 -0.559
H18 0.056 0.053 -0.057
H19 -0.046 -0.080 -0.167
H20 0.132 0.074 0.083
H21 0.407 1.083 0.459
H22 0.506 1.620 0.895
H23 0.127 0.190 -0.069